Computed isomers (gas phase, 298.15 K)

C5H8FNO2 (±0.8 kJ/mol)

| isomer | enthalpy above the lowest of these (kJ/mol) |
| --- | --- |
| C/N=C(/F)COC(C)=O | 15 |
| C/N=C(\F)COC(C)=O | 0 |

C19H23NOS (±1.3 kJ/mol)

| isomer | enthalpy above the lowest of these (kJ/mol) |
| --- | --- |
| CCO[C@H]1CC[C@H]2CC[C@@H]2[C@H]1Sc1ccc2cccnc2c1 | 20 |
| CCO[C@H]1CC[C@H]2CC[C@@H]2[C@@H]1Sc1ccc2cccnc2c1 | 16 |
| CCO[C@H]1CC[C@H]2CC[C@H]2[C@H]1Sc1ccc2cccnc2c1 | 0 |
| CCO[C@H]1CC[C@H]2CC[C@H]2[C@@H]1Sc1ccc2cccnc2c1 | 0 |

C7H13OP (±0.8 kJ/mol)

| isomer | enthalpy above the lowest of these (kJ/mol) |
| --- | --- |
| C=C(/C=C\P(C)C)CO | 6 |
| C=C(/C=C/P(C)C)CO | 0 |

C9H12O3S (±2 kJ/mol)

| isomer | enthalpy above the lowest of these (kJ/mol) |
| --- | --- |
| C#CCCC(=O)O[C@H](C=C)[S@](C)=O | 198 |
| CS(=O)(=O)[C@@H]1C=C[C@@H]([C@H]2CO2)C=C1 | 136 |
| CC(=O)O[C@@H]1C=C[C@H]([S@](C)=O)C=C1 | 32 |
| CC(=O)[C@@H]1C=C[C@H](S(C)(=O)=O)C=C1 | 16 |
| C[S@](=O)[C@@H]1C=C[C@H](CC(=O)O)C=C1 | 0 |

C19H30N2S (±1.3 kJ/mol)

| isomer | enthalpy above the lowest of these (kJ/mol) |
| --- | --- |
| CC(C)c1cc(N)ccc1C[C@]12CCC[C@]1(CN)[C@H](C)SC2 | 50 |
| CC(C)c1cc(N)ccc1C[C@]12CCC[C@]1(CN)[C@@H](C)SC2 | 47 |
| CC(C)c1cc(N)ccc1C[C@]12CCC[C@@]1(CN)[C@@H](C)SC2 | 1 |
| CC(C)c1cc(N)ccc1C[C@]12CCC[C@@]1(CN)[C@H](C)SC2 | 0 |

C11H11NO4 (±1.1 kJ/mol)

| isomer | enthalpy above the lowest of these (kJ/mol) |
| --- | --- |
| O=C(O)C/C=C/C(=O)OCc1ccncc1 | 1 |
| O=C(O)C/C=C\C(=O)OCc1ccncc1 | 0 |